**Computed enthalpies of homolysis (gas phase, 298.15 K, from a machine-learned potential, ±0.4 kcal/mol)**

CCCC(=N)CCl:

bond	radicals formed	enthalpy of homolysis (kcal/mol)
C-C	methyl radical, [CH3] + [CH2]CC(=N)CCl	89.5
C-C	ethyl radical, [CH2]C + [CH2]C(=N)CCl	80.1
C-C	[CH2]CC + N=[C]CCl	91.0
C-C	CCC[C]=N + [CH2]Cl	85.5
C-Cl	[CH2]C(=N)CCC + chlorine atom, [Cl]	74.7
C-H	[CH2]CCC(=N)CCl + hydrogen atom, [H]	101.3
C-H	C[CH]CC(=N)CCl + hydrogen atom, [H]	98.3
C-H	CC[CH]C(=N)CCl + hydrogen atom, [H]	89.6
N-H	CCCC(=[N])CCl + hydrogen atom, [H]	91.2
C-H	CCCC(=N)[CH]Cl + hydrogen atom, [H]	88.4

CCCC(=N)OC:

bond	radicals formed	enthalpy of homolysis (kcal/mol)
C-C	methyl radical, [CH3] + [CH2]CC(=N)OC	89.5
C-C	ethyl radical, [CH2]C + [CH2]C(=N)OC	82.9
C-C	[CH2]CC + CO[C]=N	94.4
C-O	CCC[C]=N + methoxy radical, C[O]	98.0
C-O	CCCC(=N)[O] + methyl radical, [CH3]	78.0
C-H	[CH2]CCC(=N)OC + hydrogen atom, [H]	101.5
C-H	C[CH]CC(=N)OC + hydrogen atom, [H]	99.3
C-H	CC[CH]C(=N)OC + hydrogen atom, [H]	92.9
N-H	CCCC(=[N])OC + hydrogen atom, [H]	98.0
C-H	[CH2]OC(=N)CCC + hydrogen atom, [H]	99.0

CN(C)CC(=N)C(N)=O:

bond	radicals formed	enthalpy of homolysis (kcal/mol)
C-N	methyl radical, [CH3] + C[N]CC(=N)C(N)=O	77.9
C-N	C[N]C + [CH2]C(=N)C(N)=O	71.0
C-C	[CH2]N(C)C + N=[C]C(N)=O	87.2
C-C	CN(C)C[C]=N + N[C]=O	88.5
C-N	CN(C)CC(=N)[C]=O + amino radical, [NH2]	104.6
C-H	[CH2]N(C)CC(=N)C(N)=O + hydrogen atom, [H]	93.3
C-H	CN(C)[CH]C(=N)C(N)=O + hydrogen atom, [H]	81.5
N-H	CN(C)CC(=[N])C(N)=O + hydrogen atom, [H]	92.8
N-H	CN(C)CC(=N)C([NH])=O + hydrogen atom, [H]	114.2

CN(C)CC(=N)[SiH3]:

bond	radicals formed	enthalpy of homolysis (kcal/mol)
C-N	methyl radical, [CH3] + C[N]CC(=N)[SiH3]	79.2
C-N	C[N]C + [CH2]C(=N)[SiH3]	71.5
C-C	[CH2]N(C)C + N=[C][SiH3]	74.9
C-Si	CN(C)C[C]=N + [SiH3]	80.5
C-H	[CH2]N(C)CC(=N)[SiH3] + hydrogen atom, [H]	94.4
C-H	CN(C)[CH]C(=N)[SiH3] + hydrogen atom, [H]	83.5
N-H	CN(C)CC(=[N])[SiH3] + hydrogen atom, [H]	85.3
Si-H	CN(C)CC(=N)[SiH2] + hydrogen atom, [H]	90.0